## Calculated enthalpies of homolysis of COC(=O)N1CCOC(C(N)=O)C1 (isolated molecules, 298.15 K, ±2 kJ/mol)

bond	radicals formed	enthalpy of homolysis (kJ/mol)
N-H	COC(=O)N1CCOC(C([NH])=O)C1 + hydrogen atom, [H]	487
C-N	COC(=O)N1CCOC([C]=O)C1 + amino radical, [NH2]	432
C-H	[CH2]OC(=O)N1CCOC(C(N)=O)C1 + hydrogen atom, [H]	416
C-H	COC(=O)N1C[CH]OC(C(N)=O)C1 + hydrogen atom, [H]	416
C-O	methoxy radical, C[O] + NC(=O)C1CN([C]=O)CCO1	413
C-N	CO[C]=O + NC(=O)C1C[N]CCO1	406
C-H	COC(=O)N1[CH]C(C(N)=O)OCC1 + hydrogen atom, [H]	400
C-H	COC(=O)N1[CH]COC(C(N)=O)C1 + hydrogen atom, [H]	397
C-H	COC(=O)N1CCO[C](C(N)=O)C1 + hydrogen atom, [H]	378
C-C	COC(=O)N1C[CH]OCC1 + N[C]=O	364
C-O	methyl radical, [CH3] + NC(=O)C1CN(C([O])=O)CCO1	362